Conformers (computed, isolated molecules, atoms numbered as in the SMILES, hydrogens last, ±0.4 kJ/mol)

O=[N+]([O-])c1ccc(CC[C@@H]2CC[C@@H](OC(F)(F)F)CC2)cc1:

conformer,shape,ΔE (kJ/mol)
1,O1-N2-C4-C5 1°; C6-C7-C8-C9 -89°; C7-C8-C9-C10 -176°; C8-C9-C10-C11 -64°; C12-C13-O14-C15 -133°; C9 on C10 equatorial; O14 on C13 equatorial,0.00
2,O1-N2-C4-C5 1°; C6-C7-C8-C9 -91°; C7-C8-C9-C10 178°; C8-C9-C10-C11 62°; C12-C13-O14-C15 -134°; C9 on C10 equatorial; O14 on C13 equatorial,3.61
3,O1-N2-C4-C5 -180°; C6-C7-C8-C9 -102°; C7-C8-C9-C10 60°; C8-C9-C10-C11 -92°; C12-C13-O14-C15 -135°; C9 on C10 equatorial; O14 on C13 equatorial,4.45
4,O1-N2-C4-C5 180°; C6-C7-C8-C9 21°; C7-C8-C9-C10 170°; C8-C9-C10-C11 -176°; C12-C13-O14-C15 -66°; C9 on C10 equatorial; O14 on C13 equatorial,7.84
5,O1-N2-C4-C5 -179°; C6-C7-C8-C9 -111°; C7-C8-C9-C10 58°; C8-C9-C10-C11 -175°; C12-C13-O14-C15 85°; C9 on C10 equatorial; O14 on C13 equatorial,10.65

CS[C@H]1CC[C@@](O)(/C=N/O)SC1:

conformer,shape,ΔE (kJ/mol)
1,C1-S2-C3-C4 171°; C5-C6-O7-H21 139°; C5-C6-C8-N9 -125°; C8-N9-O10-H23 180°; S2 on C3 equatorial; O7 on C6 equatorial; C8 on C6 axial; hydrogen bond O7-H···N9 2.04 Å,0.00
2,C1-S2-C3-C4 167°; C5-C6-O7-H21 -179°; C5-C6-C8-N9 5°; C8-N9-O10-H23 180°; S2 on C3 equatorial; O7 on C6 equatorial; C8 on C6 axial,4.21
3,C1-S2-C3-C4 -60°; C5-C6-O7-H21 -179°; C5-C6-C8-N9 4°; C8-N9-O10-H23 178°; S2 on C3 equatorial; O7 on C6 equatorial; C8 on C6 axial,7.43

FC[C@H]1CCC=C1C1CC1:

conformer,shape,ΔE (kJ/mol)
1,F1-C2-C3-C4 170°; C6-C7-C8-C9 15°,0.00
2,F1-C2-C3-C4 -177°; C6-C7-C8-C9 -90°,0.18

C=CC/C=C\C=N/O:

conformer,shape,ΔE (kJ/mol)
1,C1-C2-C3-C4 -12°; C2-C3-C4-C5 104°; C4-C5-C6-N7 177°; C6-N7-O8-H17 180°,0.00
2,C1-C2-C3-C4 -13°; C2-C3-C4-C5 109°; C4-C5-C6-N7 177°; C6-N7-O8-H17 -180°,0.02
3,C1-C2-C3-C4 -116°; C2-C3-C4-C5 -112°; C4-C5-C6-N7 180°; C6-N7-O8-H17 -180°,0.05
4,C1-C2-C3-C4 -123°; C2-C3-C4-C5 120°; C4-C5-C6-N7 179°; C6-N7-O8-H17 180°,1.65

C=CC/C=C\C=N\O:

conformer,shape,ΔE (kJ/mol)
1,C1-C2-C3-C4 -11°; C2-C3-C4-C5 106°; C4-C5-C6-N7 180°; C6-N7-O8-H17 180°,0.00
2,C1-C2-C3-C4 -116°; C2-C3-C4-C5 -112°; C4-C5-C6-N7 180°; C6-N7-O8-H17 179°,0.05
3,C1-C2-C3-C4 -122°; C2-C3-C4-C5 109°; C4-C5-C6-N7 180°; C6-N7-O8-H17 -180°,1.80

C[S@](=O)[C@H](N)Cc1ccc(Cl)cc1:

conformer,shape,ΔE (kJ/mol)
1,C1-S2-C4-N5 -75°; S2-C4-N5-H18 62°; S2-C4-C6-C7 66°; C4-C6-C7-C8 -90°,0.00
2,C1-S2-C4-N5 -74°; S2-C4-N5-H18 -82°; S2-C4-C6-C7 67°; C4-C6-C7-C8 91°,1.10
3,C1-S2-C4-N5 70°; S2-C4-N5-H18 47°; S2-C4-C6-C7 -155°; C4-C6-C7-C8 -80°,4.29
4,C1-S2-C4-N5 -71°; S2-C4-N5-H18 -77°; S2-C4-C6-C7 -174°; C4-C6-C7-C8 -98°,4.67
5,C1-S2-C4-N5 51°; S2-C4-N5-H18 -71°; S2-C4-C6-C7 71°; C4-C6-C7-C8 -105°,6.38